Calculated reaction energies (isolated molecules, 298.15 K, from a machine-learned potential, ±0.03 eV)

| reaction | type | heat of reaction (eV) |
| --- | --- | --- |
| c1nc(C2CC2)cs1 + hydrogen ([H][H]) → CCCc1cscn1 | opening of the three-membered ring with hydrogen | -1.598 |
| c1nc(C2CC2)cs1 + chlorine (ClCl) → Clc1scnc1C1CC1 + hydrogen chloride (Cl) | chlorination of the aromatic ring | -1.156 |
| c1nc(C2CC2)cs1 + chlorine (ClCl) → Clc1nc(C2CC2)cs1 + hydrogen chloride (Cl) | chlorination of the aromatic ring | -1.163 |
| c1nc(C2CC2)cs1 + chlorine (ClCl) → ClC1CC1c1cscn1 + hydrogen chloride (Cl) | chlorination of a saturated carbon | -1.310 |